Computed effects of one substituent (gas phase, 298.15 K, machine-learned potential, ±2 kJ/mol)

**Bond dissociation enthalpy**

substituent: molecule, product, bond dissociation enthalpy (kJ/mol)
chloromethyl: CS(=O)CSCCCl, CS(=O)[CH]SCCCl + [H], 388.2
H: CSCS(C)=O, CS[CH]S(C)=O + [H], 390.0
dihydroxyboryl: CS(=O)CSCB(O)O, CS(=O)[CH]SCB(O)O + [H], 390.0
4-fluorophenyl: CS(=O)CSCc1ccc(F)cc1, CS(=O)[CH]SCc1ccc(F)cc1 + [H], 390.9
phenoxy: CS(=O)CSCOc1ccccc1, CS(=O)[CH]SCOc1ccccc1 + [H], 393.8
trifluoromethyl: CS(=O)CSCC(F)(F)F, CS(=O)[CH]SCC(F)(F)F + [H], 399.7

**Deprotonation enthalpy**

substituent: molecule, product, deprotonation enthalpy (kJ/mol)
formyl: NC(=O)CC(=O)C(O)C=O, NC(=O)CC(=O)[C-](O)C=O, 1352.7
4-pyridyl: NC(=O)CC(=O)C(O)c1ccncc1, NC(=O)CC(=O)[C-](O)c1ccncc1, 1380.7
mercapto: NC(=O)CC(=O)C(O)S, NC(=O)CC(=O)[C-](O)S, 1413.3
hydroxymethyl: NC(=O)CC(=O)C(O)CO, NC(=O)CC(=O)[C-](O)CO, 1432.1
H: NC(=O)CC(=O)CO, NC(=O)CC(=O)[CH-]O, 1445.1
methoxy: COC(O)C(=O)CC(N)=O, CO[C-](O)C(=O)CC(N)=O, 1460.2

substituent: molecule, product, deprotonation enthalpy (kJ/mol)
nitro: O=[N+]([O-])CNS(=O)(=O)Cc1ccccc1, O=[N+]([O-])[CH-]NS(=O)(=O)Cc1ccccc1, 1407.6
formyl: O=CCNS(=O)(=O)Cc1ccccc1, O=C[CH-]NS(=O)(=O)Cc1ccccc1, 1430.0
acetyl: CC(=O)CNS(=O)(=O)Cc1ccccc1, CC(=O)[CH-]NS(=O)(=O)Cc1ccccc1, 1436.1
carboxy: O=C(O)CNS(=O)(=O)Cc1ccccc1, O=C(O)[CH-]NS(=O)(=O)Cc1ccccc1, 1448.2
cyano: N#CCNS(=O)(=O)Cc1ccccc1, N#C[CH-]NS(=O)(=O)Cc1ccccc1, 1466.6
methoxycarbonyl: COC(=O)CNS(=O)(=O)Cc1ccccc1, COC(=O)[CH-]NS(=O)(=O)Cc1ccccc1, 1469.8
methylsulfonyl: CS(=O)(=O)CNS(=O)(=O)Cc1ccccc1, CS(=O)(=O)[CH-]NS(=O)(=O)Cc1ccccc1, 1474.7
carbamoyl: NC(=O)CNS(=O)(=O)Cc1ccccc1, NC(=O)[CH-]NS(=O)(=O)Cc1ccccc1, 1500.4